Heats of reaction, computed (gas phase, 298.15 K, ±3 kJ/mol)

reaction,type,reaction enthalpy (kJ/mol),Gibbs energy of reaction (kJ/mol)
C#CC1C=CCC=C1 + [H][H] → C#CC1C=CCCC1,hydrogenation of the C=C bond,-117.4,-78.9
C#CC1C=CCC=C1 + Cl → C#CC1C=CCCC1Cl,addition of hydrogen chloride to the C=C bond,-61.9,-14.5
C#CC1C=CCC=C1 + Br → C#CC1C=CCCC1Br,addition of hydrogen bromide to the C=C bond,-69.6,-22.1
C#CC1C=CCC=C1 + O → C#CC1C=CCC(O)C1,addition of water to the C=C bond,-41.8,6.9
C#CC1C=CCC=C1 + Cl → C#CC1C=CCC(Cl)C1,addition of hydrogen chloride to the C=C bond,-64.4,-17.7
C#CC1C=CCC=C1 + ClCl → C#CC1C=CC(Cl)C=C1 + Cl,chlorination of a saturated carbon,-124.6,-121.8
C#CC1C=CCC=C1 + C → C#C + CC1C=CCC=C1,exchange of groups with methane,20.5,21.2
C#CC1C=CCC=C1 + O → C#CC1C=CCCC1O,addition of water to the C=C bond,-47.7,1.7
C#CCC1C=CC(B(O)O)C=C1 + O → C#CCC1C=CC(B(O)O)CC1O,addition of water to the C=C bond,-27.5,20.6
C#CCC1C=CC(B(O)O)C=C1 + BrBr → C#CCC1C=CC(B(O)O)C(Br)C1Br,addition of bromine to the C=C bond,-106.8,-56.4
C#CCC1C=CC(B(O)O)C=C1 + Br → C#CCC1C=CC(B(O)O)C(Br)C1,addition of hydrogen bromide to the C=C bond,-61.0,-13.9
C#CCC1C=CC(B(O)O)C=C1 + [H][H] → C=CCC1C=CC(B(O)O)C=C1,hydrogenation of the C#C bond to C=C,-166.4,-128.7
C#CCC1C=CC(B(O)O)C=C1 + [H][H] → C#CCC1C=CC(B(O)O)CC1,hydrogenation of the C=C bond,-102.0,-66.2
C#CCC1C=CC(B(O)O)C=C1 + ClCl → C#CCC1(Cl)C=CC(B(O)O)C=C1 + Cl,chlorination of a saturated carbon,-135.6,-132.7
C#CCC1C=CC(B(O)O)C=C1 + Cl → C#CCC1C=CC(B(O)O)CC1Cl,addition of hydrogen chloride to the C=C bond,-58.1,-12.3
C#CCC1C=CC(B(O)O)C=C1 + C → C#CC + CC1C=CC(B(O)O)C=C1,exchange of groups with methane,17.0,9.3
C#CCC1C=CC(C#CC)C=C1 + [H][H] → C#CCC1C=CC(C#CC)CC1,hydrogenation of the C=C bond,-118.9,-81.2
C#CCC1C=CC(C#CC)C=C1 + O → C#CCC1C=CC(C#CC)CC1O,addition of water to the C=C bond,-44.3,3.6
C#CCC1C=CC(C#CC)C=C1 + C → C#CC + CC#CC1C=CC(C)C=C1,exchange of groups with methane,9.6,3.6
C#CCC1C=CC(C#CC)C=C1 + [H][H] → C=CCC1C=CC(C#CC)C=C1,hydrogenation of the C#C bond to C=C,-166.5,-130.1
C#CCC1C=CC(C#CC)C=C1 + Cl → C#CCC1C=CC(C#CC)C(Cl)C1,addition of hydrogen chloride to the C=C bond,-64.0,-17.3
C#CCC1C=CC(C#CC)C=C1 + ClCl → C#CCC1C=CC(C#CCCl)C=C1 + Cl,chlorination of a saturated carbon,-101.9,-97.6
C#CCC1C=CC(C#CC)C=C1 + Br → C#CCC1C=CC(C#CC)CC1Br,addition of hydrogen bromide to the C=C bond,-74.9,-27.9
C#CCC1C=CC(C#CC)C=C1 + ClCl → C#CCC1C=CC(Cl)(C#CC)C=C1 + Cl,chlorination of a saturated carbon,-123.2,-120.8
C1=CC(C2CCC2)C=CC1c1ccccc1 + Br → BrC1CC(c2ccccc2)C=CC1C1CCC1,addition of hydrogen bromide to the C=C bond,-69.0,-22.1
C1=CC(C2CCC2)C=CC1c1ccccc1 + ClCl → ClC1(c2ccccc2)C=CC(C2CCC2)C=C1 + Cl,chlorination of a saturated carbon,-125.8,-122.2
C1=CC(C2CCC2)C=CC1c1ccccc1 + ClCl → Clc1cccc(C2C=CC(C3CCC3)C=C2)c1 + Cl,chlorination of the aromatic ring,-125.1,-122.1
C1=CC(C2CCC2)C=CC1c1ccccc1 + Br → BrC1CC(C2CCC2)C=CC1c1ccccc1,addition of hydrogen bromide to the C=C bond,-70.5,-24.6
C1=CC(C2CCC2)C=CC1c1ccccc1 + ClCl → Clc1ccc(C2C=CC(C3CCC3)C=C2)cc1 + Cl,chlorination of the aromatic ring,-123.9,-121.4
C1=CC(C2CCC2)C=CC1c1ccccc1 + O[N+](=O)[O-] → O=[N+]([O-])c1cccc(C2C=CC(C3CCC3)C=C2)c1 + O,nitration of the aromatic ring with nitric acid,-130.0,-122.6
C1=CC(C2CCC2)C=CC1c1ccccc1 + Cl → ClC1CC(C2CCC2)C=CC1c1ccccc1,addition of hydrogen chloride to the C=C bond,-62.2,-16.6
C1=CC(C2CCC2)C=CC1c1ccccc1 + O[N+](=O)[O-] → O=[N+]([O-])c1ccccc1C1C=CC(C2CCC2)C=C1 + O,nitration of the aromatic ring with nitric acid,-117.5,-109.7
C1=CC(C2CO2)C=CC1 + Br → BrC1CCC=CC1C1CO1,addition of hydrogen bromide to the C=C bond,-69.2,-22.0
C1=CC(C2CO2)C=CC1 + O → OC1CCC=CC1C1CO1,addition of water to the C=C bond,-45.3,5.1
C1=CC(C2CO2)C=CC1 + Cl → ClC1CC=CC(C2CO2)C1,addition of hydrogen chloride to the C=C bond,-61.1,-14.9
C1=CC(C2CO2)C=CC1 + [H][H] → C1=CC(C2CO2)CCC1,hydrogenation of the C=C bond,-112.8,-74.7
C1=CC(C2CO2)C=CC1 + Br → BrC1CC=CC(C2CO2)C1,addition of hydrogen bromide to the C=C bond,-68.8,-22.5
C1=CC(C2CO2)C=CC1 + Cl → ClC1CCC=CC1C1CO1,addition of hydrogen chloride to the C=C bond,-61.2,-14.3
C1=CC(C2CO2)C=CC1 + ClCl → ClC1C=CC(C2CO2)C=C1 + Cl,chlorination of a saturated carbon,-125.3,-122.4
C1=CC(C2CO2)C=CC1 + ClCl → ClC1(C2C=CCC=C2)CO1 + Cl,chlorination of a saturated carbon,-133.0,-129.1
C1=CC(Oc2ccccc2)C=CC1 + O[N+](=O)[O-] → O=[N+]([O-])c1ccc(OC2C=CCC=C2)cc1 + O,nitration of the aromatic ring with nitric acid,-133.9,-127.2
C1=CC(Oc2ccccc2)C=CC1 + O → OC1CCC=CC1Oc1ccccc1,addition of water to the C=C bond,-44.6,5.2
C1=CC(Oc2ccccc2)C=CC1 + O → OC1CC=CC(Oc2ccccc2)C1,addition of water to the C=C bond,-41.5,7.0
C1=CC(Oc2ccccc2)C=CC1 + O[N+](=O)[O-] → O=[N+]([O-])c1ccccc1OC1C=CCC=C1 + O,nitration of the aromatic ring with nitric acid,-106.3,-100.3
C1=CC(Oc2ccccc2)C=CC1 + Cl → ClC1CCC=CC1Oc1ccccc1,addition of hydrogen chloride to the C=C bond,-63.5,-16.1
C1=CC(Oc2ccccc2)C=CC1 + ClCl → ClC1C=CC(Oc2ccccc2)C=C1 + Cl,chlorination of a saturated carbon,-121.5,-118.0
C1=CC(Oc2ccccc2)C=CC1 + BrBr → BrC1CC=CC(Oc2ccccc2)C1Br,addition of bromine to the C=C bond,-119.3,-67.9
C1=CC(Oc2ccccc2)C=CC1 + Br → BrC1CCC=CC1Oc1ccccc1,addition of hydrogen bromide to the C=C bond,-72.4,-24.4
C1=CC(c2ccccc2)C=CC1 + O → OC1CCC=CC1c1ccccc1,addition of water to the C=C bond,-44.2,4.9
C1=CC(c2ccccc2)C=CC1 + O → OC1CC=CC(c2ccccc2)C1,addition of water to the C=C bond,-38.2,10.0
C1=CC(c2ccccc2)C=CC1 + BrBr → BrC1CC=CC(c2ccccc2)C1Br,addition of bromine to the C=C bond,-117.0,-65.7
C1=CC(c2ccccc2)C=CC1 + O[N+](=O)[O-] → O=[N+]([O-])c1ccccc1C1C=CCC=C1 + O,nitration of the aromatic ring with nitric acid,-117.4,-109.9
C1=CC(c2ccccc2)C=CC1 + ClCl → Clc1ccccc1C1C=CCC=C1 + Cl,chlorination of the aromatic ring,-121.9,-119.0
C1=CC(c2ccccc2)C=CC1 + [H][H] → C1=CC(c2ccccc2)CCC1,hydrogenation of the C=C bond,-112.7,-74.9
C1=CC(c2ccccc2)C=CC1 + O[N+](=O)[O-] → O=[N+]([O-])c1cccc(C2C=CCC=C2)c1 + O,nitration of the aromatic ring with nitric acid,-130.0,-123.4
C1=CC(c2ccccc2)C=CC1 + ClCl → Clc1cccc(C2C=CCC=C2)c1 + Cl,chlorination of the aromatic ring,-124.6,-122.0
C=C(C)C1C=CC(C#N)C=C1 + O → C=C(C)C1C=CC(C(N)=O)C=C1,addition of water to the C≡N bond,-81.4,-33.7
C=C(C)C1C=CC(C#N)C=C1 + [H][H] → C=C(C)C1C=CC(C#N)CC1,hydrogenation of the C=C bond,-117.8,-79.8
C=C(C)C1C=CC(C#N)C=C1 + O → C=C(C)C1C=CC(C#N)C(O)C1,addition of water to the C=C bond,-43.1,4.9
C=C(C)C1C=CC(C#N)C=C1 + Cl → C=C(C)C1C=CC(C#N)C(Cl)C1,addition of hydrogen chloride to the C=C bond,-56.3,-9.8
C=C(C)C1C=CC(C#N)C=C1 + BrBr → C=C(C)C1C=CC(C#N)C(Br)C1Br,addition of bromine to the C=C bond,-106.1,-55.4
C=C(C)C1C=CC(C#N)C=C1 + O → CC(CO)C1C=CC(C#N)C=C1,addition of water to the C=C bond,-26.8,20.6
C=C(C)C1C=CC(C#N)C=C1 + C → C=CC + CC1C=CC(C#N)C=C1,exchange of groups with methane,24.5,15.6
C=C(C)C1C=CC(C#N)C=C1 + ClCl → C=C(CCl)C1C=CC(C#N)C=C1 + Cl,chlorination of a saturated carbon,-109.7,-107.0